## Geometry and vibrations of CN(CCl)[C@@H]1CC[C@@H](P(C)C)CO1, C9H19ClNOP, calculated (isolated molecules, Å, at the energy minimum)

Harmonic vibrations (cm^-1): 29, 38, 59, 92, 128, 163, 182, 191, 207, 219, 230, 240, 266, 276, 292, 348, 398, 431, 441, 473, 496, 527, 561, 628, 686, 727, 769, 823, 845, 862, 888, 909, 922, 933, 961, 965, 1011, 1022, 1071, 1099, 1122, 1141, 1145, 1159, 1170, 1199, 1232, 1266, 1287, 1306, 1316, 1324, 1330, 1342, 1351, 1361, 1379, 1391, 1411, 1422, 1460, 1465, 1474, 1478, 1483, 1485, 1494, 1496, 1504, 1507, 1520, 2902, 2982, 3001, 3015, 3029, 3031, 3034, 3046, 3088, 3103, 3107, 3115, 3117, 3118, 3123, 3126, 3133, 3147, 3225
Zero-point energy: 174.2 kcal/mol
Entropy at 298.15 K (vibrations below 60 cm^-1 counted as 60): 518.7 J/(mol K)
Rotational constants (GHz): 1.358, 0.267, 0.249

32
C9H19ClNOP
Cl -3.784 1.156 -2.051
H -0.081 1.915 -0.050
H 4.646 0.524 1.981
H -3.666 0.803 0.288
H -0.575 -1.940 0.643
H 3.743 -0.663 1.029
H 3.380 -0.426 2.752
C -3.769 0.095 -0.521
C 3.036 1.865 -0.231
H -0.395 1.992 1.693
H 0.750 -0.131 2.042
C -2.862 -1.870 -1.539
C 0.946 0.395 1.101
N -2.740 -0.862 -0.497
C -0.242 1.315 0.856
H 3.218 1.001 -0.870
H -4.740 -0.386 -0.529
C 1.023 -0.628 -0.029
H 1.799 -1.369 0.162
H -0.269 -1.974 -1.100
C -0.323 -1.327 -0.225
H 1.288 -0.120 -0.960
C 3.665 0.075 1.827
H 2.311 2.521 -0.711
H -1.197 0.324 -1.296
H -3.909 -2.153 -1.622
H -2.291 -2.755 -1.276
H 3.967 2.423 -0.129
O -1.445 0.575 0.722
H -2.531 -1.500 -2.516
C -1.413 -0.284 -0.398
P 2.460 1.409 1.455